## Geometry, calculated (gas phase, Å, at the energy minimum)

49
C17H26BrClN2OS
C -1.646 -0.349 -2.519
Cl -1.228 -3.514 -0.192
H 3.533 0.190 3.389
H -2.023 -0.857 -3.394
H -0.759 -2.301 -4.241
O -1.815 0.116 1.976
H 2.998 -0.832 2.059
H 0.432 -1.181 1.094
H 0.646 -4.117 -1.461
H 0.635 -0.959 3.130
C -0.694 -2.907 -3.339
H 1.400 -1.248 -3.679
H 0.990 -2.796 -0.345
S -2.670 2.990 -0.748
C 1.697 0.863 2.495
H -4.529 3.957 -1.786
H -4.636 2.178 -1.861
C -3.982 3.037 -1.974
H 0.868 2.756 3.155
H 1.784 -0.824 0.006
C -0.592 -0.901 -1.791
N -2.280 0.799 -2.238
C -0.840 1.023 -0.362
H -3.560 3.046 -2.974
H -1.657 -0.214 2.865
H 2.276 2.213 4.066
H -0.175 -3.830 -3.600
C 3.076 0.202 2.399
H -0.026 0.557 3.793
C -1.879 1.475 -1.170
C 0.841 -0.449 0.393
H -2.093 2.027 1.807
C -0.342 1.626 0.926
C 1.024 0.902 1.102
H 1.489 -0.097 4.399
H 2.489 2.891 2.451
H -0.196 2.705 0.861
Br 2.203 1.942 -0.147
C 0.088 -2.188 -2.240
N -1.286 1.452 2.035
C 0.881 0.035 3.504
H -1.702 -3.162 -3.014
C 1.841 2.273 3.068
H 2.083 -1.303 -2.058
C -0.198 -0.164 -0.666
H 2.022 -2.774 -3.041
C 1.488 -1.859 -2.782
C 0.283 -3.166 -1.078
H 3.739 0.739 1.724

Structure: CSc1ncc(C(C)(C)CCl)c2c1[C@@H](NO)[C@@](Br)(C(C)(C)C)C2

49
C17H26BrClN2OS
C -1.964 1.809 -0.184
C 0.549 -0.262 0.381
C -1.480 3.261 -0.259
H 5.054 -0.024 -0.976
H -3.206 -0.174 3.447
C -1.355 1.058 1.039
H -0.469 1.106 -1.629
C 2.746 1.345 -1.235
C 4.170 -0.656 -0.942
H 2.604 1.122 1.569
H -0.503 -5.276 -0.388
H -1.984 1.677 -2.324
H -1.915 0.093 -1.558
C -1.329 -4.848 -0.946
H 0.526 1.001 2.099
C -0.561 -1.088 0.400
H -3.849 2.378 0.749
C -0.495 -2.363 -0.161
H 0.618 1.924 0.610
H -1.967 3.748 -1.104
H -1.726 -2.009 2.341
N -1.860 -1.006 2.416
H -3.922 0.826 -0.082
H 3.628 -0.316 1.691
H 2.559 -2.438 -1.201
C 3.395 0.558 1.088
C -1.551 1.118 -1.493
H 3.654 1.934 -1.346
H 3.940 -0.967 -1.960
Br -1.928 1.985 2.691
H 2.431 1.004 -2.221
H -2.170 -5.537 -0.964
C 3.011 0.133 -0.334
Cl 4.837 1.617 1.152
H -0.405 3.332 -0.422
C 0.189 1.036 1.062
H -1.008 -4.620 -1.957
C 1.742 -0.713 -0.211
C -1.747 -0.450 1.066
H -2.676 -0.629 0.522
S -1.936 -3.366 -0.131
C -3.495 1.827 -0.119
H -1.730 3.816 0.643
H 4.409 -1.542 -0.352
O -3.229 -0.911 2.830
N 0.620 -2.820 -0.718
H -3.878 2.317 -1.014
H 1.970 1.997 -0.839
C 1.688 -2.008 -0.729

Structure: CSc1ncc(C(C)(C)CCl)c2c1[C@@H](NO)[C@](Br)(C(C)(C)C)C2

21
C7H12O2
O 0.809 -1.467 0.281
C -1.458 -0.091 -2.469
H -3.045 -1.175 -0.521
C -1.985 -1.277 -0.334
O 2.445 1.334 2.123
H -1.665 -1.784 0.564
H 2.872 1.234 2.975
C 1.126 -0.098 -0.020
H 2.178 0.060 -0.229
H 0.922 -1.315 -1.822
H -1.031 -0.604 -3.332
H -1.068 0.928 -2.476
H -2.538 -0.049 -2.594
C -1.090 -0.794 -1.197
H 0.537 1.610 2.895
H 0.619 1.919 0.417
C 0.370 -0.935 -0.966
H 1.022 -0.082 2.667
C 1.087 0.925 2.246
H -0.588 0.731 0.931
C 0.481 0.930 0.859

Structure: C=C(C)[C@@H]1O[C@@H]1CCO

22
C6H6BFN4O4
N 1.317 2.835 -0.206
O -1.136 -3.845 -0.751
C 0.510 1.836 0.176
C 2.421 2.495 -0.858
O -1.999 1.002 -0.417
H -2.946 0.872 -0.512
H 3.079 3.297 -1.160
C -0.725 2.304 0.846
F 2.384 -0.930 -1.077
N -0.214 -1.705 -0.250
H -1.660 -4.574 -0.417
H 0.189 -1.703 -1.172
H -1.353 -2.114 1.893
C 2.005 0.307 -0.776
C 0.826 0.496 -0.062
N -1.928 1.979 0.575
O -1.571 -2.917 1.394
B -1.006 -2.855 0.172
H -0.618 3.088 1.582
O -0.395 -0.509 1.673
C 0.015 -0.617 0.527
N 2.805 1.258 -1.181

Structure: O=C(NB(O)O)c1c(F)ncnc1/C=N\O